Electron affinities of radicals, calculated (gas phase, 298.15 K, ±2 kJ/mol)

radical,anion,electron affinity (kJ/mol)
C=CCC1C=C[N]C=C1,C=CCC1C=C[N-]C=C1,143.3
N#C[CH]CCCON=O,N#C[CH-]CCCON=O,166.3
CN=CCCC[O],CN=CCCC[O-],195.0
C#C[CH]C(=O)NCCO,C#C[CH-]C(=O)NCCO,222.1
C#CCC(=O)NCC[O],C#CCC(=O)NCC[O-],241.0
N#C[C]1NC(=O)NC1=O,N#C[c-]1[nH]c(=O)[nH]c1=O,265.1
C#CCC(=O)[N]CCO,C#CCC(=O)[N-]CCO,314.2
[C]#CCC(=O)NCCO,[C-]#CCC(=O)NCCO,356.8
N#CC1[N]C(=O)NC1=O,N#CC1[N-]C(=O)NC1=O,383.7
N#CC1NC(=O)[N]C1=O,N#CC1NC(=O)[N-]C1=O,450.7